# Calculated isomers (gas phase, 298.15 K)

## C6H9ClOS (±0.008 eV)

isomer	enthalpy above the lowest of these (eV)
C=C[C@H](OC)S/C=C\Cl	0.000
C=C[C@H](OC)S/C=C/Cl	0.069

## C4H7F2NO2S (±0.009 eV)

isomer	enthalpy above the lowest of these (eV)
C[S@](=O)[C@@H](CC(F)F)N=O	0.000
C[S@](=O)[C@H](CC(F)F)N=O	0.010

## C7H13NO2S2 (±0.02 eV)

isomer	enthalpy above the lowest of these (eV)
CS(=O)(=O)[C@H]1C[C@@H]2NCC[C@@H]2S1	0.000
NS(=O)(=O)[C@H]1CSC[C@H]2CC[C@H]21	0.262
C=C[C@]1(S(C)(=O)=O)CCNCS1	0.743
CS(=O)(=O)[C@H]1N[C@@H]2CSCC[C@@H]21	0.837
CS[C@H]1CC[C@](O)(/C=N/O)SC1	1.214

## C15H11FO2 (±0.03 eV)

isomer	enthalpy above the lowest of these (eV)
O=C(CC(=O)c1ccc(F)cc1)c1ccccc1	0.000
O=C(Cc1ccccc1)C(=O)c1ccc(F)cc1	0.252

## C9H10N2O2 (±0.01 eV)

isomer	enthalpy above the lowest of these (eV)
C/N=C(\Cc1ccncc1)C(=O)O	0.000
C/N=C(/Cc1ccncc1)C(=O)O	0.211

## C6H11NO (±0.016 eV)

isomer	enthalpy above the lowest of these (eV)
CCC/C=C/C(N)=O	0.000
CC/C=C/CC(N)=O	0.033
C/C=C/CNC(C)=O	0.201

## C8H15ClN2O5 (±0.011 eV)

isomer	enthalpy above the lowest of these (eV)
CO[C@H]1N[C@@H](Cl)[C@H](CO)C[C@H]1N(O)C(=O)O	0.000
CO[C@H]1N[C@H](Cl)[C@H](CO)C[C@H]1N(O)C(=O)O	0.008
CO[C@H]1N[C@H](Cl)[C@H](CO)C[C@@H]1N(O)C(=O)O	0.111
CO[C@H]1N[C@@H](Cl)[C@H](CO)C[C@@H]1N(O)C(=O)O	0.137

## C15H22OSi (±0.012 eV)

isomer	enthalpy above the lowest of these (eV)
C[Si](C)(C)[C@H]1CCC=C[C@H]1Oc1ccccc1	0.000
C[Si](C)(C)[C@H]1CCC=C[C@@H]1Oc1ccccc1	0.025